Heats of reaction, calculated (gas phase, 298.15 K, machine-learned potential, ±0.03 eV)

reaction	reaction enthalpy (eV)	ΔG (eV)	log10 K
CCc1cc(C)on1 + nitric acid, O[N+](=O)[O-] ⇌ CCc1noc(C)c1[N+](=O)[O-] + water, O	-1.175	-1.098	18.6
CCc1cc(C)on1 + chlorine, ClCl ⇌ CCc1cc(CCl)on1 + hydrogen chloride, Cl	-1.049	-1.027	17.4
CCc1cc(C)on1 + chlorine, ClCl ⇌ Cc1cc(CCCl)no1 + hydrogen chloride, Cl	-1.223	-1.192	20.1
CCc1cc(C)on1 + chlorine, ClCl ⇌ CCc1noc(C)c1Cl + hydrogen chloride, Cl	-1.149	-1.129	19.1
CCc1cc(C)on1 + methane, C ⇌ ethane, CC + Cc1cc(C)on1	0.099	0.066	-1.1
CCc1cc(C=O)on1 + hydrogen peroxide, OO ⇌ CCc1cc(C(=O)O)on1 + water, O	-3.721	-3.661	61.9
CCc1cc(C=O)on1 + chlorine, ClCl ⇌ CCc1noc(C=O)c1Cl + hydrogen chloride, Cl	-1.056	-1.031	17.4
CCc1cc(C=O)on1 + methane, C ⇌ formaldehyde, C=O + CCc1cc(C)on1	0.285	0.218	-3.7
CCc1cc(C=O)on1 + hydrogen cyanide, C#N ⇌ CCc1cc(C(O)C#N)on1	-0.425	0.045	-0.8
CCc1cc(C=O)on1 + chlorine, ClCl ⇌ O=Cc1cc(CCCl)no1 + hydrogen chloride, Cl	-1.203	-1.169	19.8
CCc1cc(C=O)on1 + methylamine, CN ⇌ CCc1cc(C=NC)on1 + water, O	-0.322	-0.267	4.5
CCc1cc(C=O)on1 + hydroxylamine, NO ⇌ CCc1cc(C=NO)on1 + water, O	-0.654	-0.578	9.8
CCc1cc(C=O)on1 + nitric acid, O[N+](=O)[O-] ⇌ CCc1noc(C=O)c1[N+](=O)[O-] + water, O	-0.920	-0.848	14.3
CCc1cc(CN)on1 + chlorine, ClCl ⇌ CCc1noc(CN)c1Cl + hydrogen chloride, Cl	-1.139	-1.112	18.8
CCc1cc(CN)on1 + methane, C ⇌ CCc1cc(C)on1 + methylamine, CN	0.143	0.057	-1.0
CCc1cc(CN)on1 + chlorine, ClCl ⇌ CC(Cl)c1cc(CN)on1 + hydrogen chloride, Cl	-1.260	-1.224	20.7
CCc1cc(CN)on1 + nitric acid, O[N+](=O)[O-] ⇌ CCc1noc(CN)c1[N+](=O)[O-] + water, O	-1.184	-1.084	18.3
CCc1cc(CN)on1 + chlorine, ClCl ⇌ CCc1cc(C(N)Cl)on1 + hydrogen chloride, Cl	-1.375	-1.336	22.6
CCc1cc(CN)on1 + methane, C ⇌ ethane, CC + Cc1cc(CN)on1	0.100	0.064	-1.1
CCc1cc(OC)no1 + chlorine, ClCl ⇌ CCc1onc(OC)c1Cl + hydrogen chloride, Cl	-1.076	-1.058	17.9
CCc1cc(OC)no1 + chlorine, ClCl ⇌ CCc1cc(OCCl)no1 + hydrogen chloride, Cl	-1.229	-1.201	20.3
CCc1cc(OC)no1 + chlorine, ClCl ⇌ COc1cc(C(C)Cl)on1 + hydrogen chloride, Cl	-1.187	-1.154	19.5
CCc1cc(OC)no1 + nitric acid, O[N+](=O)[O-] ⇌ CCc1onc(OC)c1[N+](=O)[O-] + water, O	-1.044	-0.973	16.4
CCc1cc(OC)no1 + methane, C ⇌ ethane, CC + COc1cc(C)on1	0.099	0.060	-1.0